# Effects of one substituent (computed, isolated molecules, 298.15 K, from a machine-learned potential, ±2 kJ/mol)

## Bond dissociation enthalpy

| substituent | molecule | product | bond dissociation enthalpy (kJ/mol) |
| --- | --- | --- | --- |
| bromo | O=C(OCBr)OCOc1ccccc1 | O=[C]OCOc1ccccc1 + [O]CBr | 411.2 |
| methylthio | CSCOC(=O)OCOc1ccccc1 | CSC[O] + O=[C]OCOc1ccccc1 | 412.6 |
| hydroxymethyl | O=C(OCCO)OCOc1ccccc1 | O=[C]OCOc1ccccc1 + [O]CCO | 422.4 |
| amino | NCOC(=O)OCOc1ccccc1 | NC[O] + O=[C]OCOc1ccccc1 | 426.7 |
| tert-butyl | CC(C)(C)COC(=O)OCOc1ccccc1 | CC(C)(C)C[O] + O=[C]OCOc1ccccc1 | 426.7 |
| carboxymethyl | O=C(O)CCOC(=O)OCOc1ccccc1 | [O]CCC(=O)O + O=[C]OCOc1ccccc1 | 428.2 |
| isopropyl | CC(C)COC(=O)OCOc1ccccc1 | CC(C)C[O] + O=[C]OCOc1ccccc1 | 428.4 |
| H | COC(=O)OCOc1ccccc1 | C[O] + O=[C]OCOc1ccccc1 | 428.6 |

| substituent | molecule | product | bond dissociation enthalpy (kJ/mol) |
| --- | --- | --- | --- |
| methylsulfonyl | CS(=O)(=O)CNc1cccc(S(C)(=O)=O)c1 | CS(=O)(=O)CNc1[c]ccc(S(C)(=O)=O)c1 + [H] | 470.0 |
| amino | CS(=O)(=O)c1cccc(NCN)c1 | CS(=O)(=O)c1cc[c]c(NCN)c1 + [H] | 470.8 |
| hydroxy | CS(=O)(=O)c1cccc(NCO)c1 | CS(=O)(=O)c1cc[c]c(NCO)c1 + [H] | 470.8 |
| tert-butyl | CC(C)(C)CNc1cccc(S(C)(=O)=O)c1 | CC(C)(C)CNc1[c]ccc(S(C)(=O)=O)c1 + [H] | 471.4 |
| mercapto | CS(=O)(=O)c1cccc(NCS)c1 | CS(=O)(=O)c1cc[c]c(NCS)c1 + [H] | 471.9 |
| trifluoromethyl | CS(=O)(=O)c1cccc(NCC(F)(F)F)c1 | CS(=O)(=O)c1cc[c]c(NCC(F)(F)F)c1 + [H] | 472.3 |
| isopropyl | CC(C)CNc1cccc(S(C)(=O)=O)c1 | CC(C)CNc1[c]ccc(S(C)(=O)=O)c1 + [H] | 472.6 |
| methylthio | CSCNc1cccc(S(C)(=O)=O)c1 | CSCNc1[c]ccc(S(C)(=O)=O)c1 + [H] | 472.7 |
| aminomethyl | CS(=O)(=O)c1cccc(NCCN)c1 | CS(=O)(=O)c1cc[c]c(NCCN)c1 + [H] | 472.9 |
| hydroxymethyl | CS(=O)(=O)c1cccc(NCCO)c1 | CS(=O)(=O)c1cc[c]c(NCCO)c1 + [H] | 473.0 |
| nitro | CS(=O)(=O)c1cccc(NC[N+](=O)[O-])c1 | CS(=O)(=O)c1cc[c]c(NC[N+](=O)[O-])c1 + [H] | 473.1 |
| cyclopropyl | CS(=O)(=O)c1cccc(NCC2CC2)c1 | CS(=O)(=O)c1cc[c]c(NCC2CC2)c1 + [H] | 473.1 |
| methyl | CCNc1cccc(S(C)(=O)=O)c1 | CCNc1[c]ccc(S(C)(=O)=O)c1 + [H] | 473.1 |
| H | CNc1cccc(S(C)(=O)=O)c1 | CNc1[c]ccc(S(C)(=O)=O)c1 + [H] | 473.4 |
| ethynyl | C#CCNc1cccc(S(C)(=O)=O)c1 | C#CCNc1[c]ccc(S(C)(=O)=O)c1 + [H] | 473.5 |
| dimethylamino | CN(C)CNc1cccc(S(C)(=O)=O)c1 | CN(C)CNc1[c]ccc(S(C)(=O)=O)c1 + [H] | 473.6 |
| phenyl | CS(=O)(=O)c1cccc(NCc2ccccc2)c1 | CS(=O)(=O)c1cc[c]c(NCc2ccccc2)c1 + [H] | 473.9 |
| vinyl | C=CCNc1cccc(S(C)(=O)=O)c1 | C=CCNc1[c]ccc(S(C)(=O)=O)c1 + [H] | 474.1 |
| acetamido | CC(=O)NCNc1cccc(S(C)(=O)=O)c1 | CC(=O)NCNc1[c]ccc(S(C)(=O)=O)c1 + [H] | 474.1 |
| fluoro | CS(=O)(=O)c1cccc(NCF)c1 | CS(=O)(=O)c1cc[c]c(NCF)c1 + [H] | 474.2 |
| ethyl | CCCNc1cccc(S(C)(=O)=O)c1 | CCCNc1[c]ccc(S(C)(=O)=O)c1 + [H] | 474.3 |
| methoxy | COCNc1cccc(S(C)(=O)=O)c1 | COCNc1[c]ccc(S(C)(=O)=O)c1 + [H] | 474.7 |
| chloro | CS(=O)(=O)c1cccc(NCCl)c1 | CS(=O)(=O)c1cc[c]c(NCCl)c1 + [H] | 474.7 |
| carboxy | CS(=O)(=O)c1cccc(NCC(=O)O)c1 | CS(=O)(=O)c1cc[c]c(NCC(=O)O)c1 + [H] | 474.8 |
| cyano | CS(=O)(=O)c1cccc(NCC#N)c1 | CS(=O)(=O)c1cc[c]c(NCC#N)c1 + [H] | 474.8 |
| methoxycarbonyl | COC(=O)CNc1cccc(S(C)(=O)=O)c1 | COC(=O)CNc1[c]ccc(S(C)(=O)=O)c1 + [H] | 474.8 |
| formyl | CS(=O)(=O)c1cccc(NCC=O)c1 | CS(=O)(=O)c1cc[c]c(NCC=O)c1 + [H] | 475.1 |
| acetyl | CC(=O)CNc1cccc(S(C)(=O)=O)c1 | CC(=O)CNc1[c]ccc(S(C)(=O)=O)c1 + [H] | 475.4 |
| bromo | CS(=O)(=O)c1cccc(NCBr)c1 | CS(=O)(=O)c1cc[c]c(NCBr)c1 + [H] | 475.4 |
| carbamoyl | CS(=O)(=O)c1cccc(NCC(N)=O)c1 | CS(=O)(=O)c1cc[c]c(NCC(N)=O)c1 + [H] | 475.5 |
| acetoxy | CC(=O)OCNc1cccc(S(C)(=O)=O)c1 | CC(=O)OCNc1[c]ccc(S(C)(=O)=O)c1 + [H] | 475.7 |

## Deprotonation enthalpy

| substituent | molecule | product | deprotonation enthalpy (kJ/mol) |
| --- | --- | --- | --- |
| cyanomethyl | N#CCC(CC=O)CCCO | N#CCC([CH-]C=O)CCCO | 1430.5 |
| trimethylsilyl | C[Si](C)(C)C(CC=O)CCCO | C[Si](C)(C)C([CH-]C=O)CCCO | 1445.6 |
| fluoromethyl | O=CCC(CF)CCCO | O=C[CH-]C(CF)CCCO | 1457.9 |
| methoxy | COC(CC=O)CCCO | COC([CH-]C=O)CCCO | 1460.5 |
| H | O=CCCCCCO | O=C[CH-]CCCCO | 1460.8 |
| methoxymethyl | COCC(CC=O)CCCO | COCC([CH-]C=O)CCCO | 1484.2 |